Deprotonation enthalpies, computed (isolated molecules, 298.15 K, from a machine-learned potential, ±2 kJ/mol)

O=CC1COC([N+](=O)[O-])C1:

ion formed	atom	deprotonation enthalpy (kJ/mol)
O=C[C-]1COC([N+](=O)[O-])C1	C	1454.8
O=CC1CO[C-]([N+](=O)[O-])C1	C	1489.2

OCc1cc2ccccc2cn1:

ion formed	atom	deprotonation enthalpy (kJ/mol)
[O-]Cc1cc2ccccc2cn1	O	1540.0

C=CCC(=O)NCNC(C)=O:

ion formed	atom	deprotonation enthalpy (kJ/mol)
C=CCC(=O)[N-]CNC(C)=O	N	1456.0
C=CCC(=O)NC[N-]C(C)=O	N	1463.1
C=C[CH-]C(=O)NCNC(C)=O	C	1471.7
C=CCC(=O)NCNC([CH2-])=O	C	1532.1

CC(=O)OC(N)C(=O)OCCN:

ion formed	atom	deprotonation enthalpy (kJ/mol)
[CH2-]C(=O)OC(N)C(=O)OCCN	C	1523.2
CC(=O)O[C-](N)C(=O)OCCN	C	1545.7
CC(=O)OC(N)C(=O)OCC[NH-]	N	1592.0

COC(=O)NCC(N)=O:

ion formed	atom	deprotonation enthalpy (kJ/mol)
COC(=O)[N-]CC(N)=O	N	1455.0
COC(=O)NCC([NH-])=O	N	1463.1
COC(=O)N[CH-]C(N)=O	C	1528.3

CS(=O)(=O)C1CCN(C(=O)O)CC1:

ion formed	atom	deprotonation enthalpy (kJ/mol)
CS(=O)(=O)C1CCN(C(=O)[O-])CC1	O	1400.7
[CH2-]S(=O)(=O)C1CCN(C(=O)O)CC1	C	1508.2
CS(=O)(=O)[C-]1CCN(C(=O)O)CC1	C	1510.1

C#CC(=C)C=CC(F)(F)F:

ion formed	atom	deprotonation enthalpy (kJ/mol)
[C-]#CC(=C)C=CC(F)(F)F	C	1521.6

C[Si](C)(C)C=NOC(=O)CB(O)O:

ion formed	atom	deprotonation enthalpy (kJ/mol)
C[Si](C)(C)C=NOC(=O)[CH-]B(O)O	C	1442.6
C[Si](C)(C)C=NOC(=O)CB([O-])O	O	1457.1

O=C(O)c1cc(CO)on1:

ion formed	atom	deprotonation enthalpy (kJ/mol)
O=C([O-])c1cc(CO)on1	O	1392.8
O=C(O)c1cc(C[O-])on1	O	1480.4